**Tautomeric equilibria, computed (gas phase, 298.15 K, ±1.5 to 4 kJ/mol)**

tautomer A	tautomer B	ΔH (A to B) (kJ/mol)	ΔG (A to B) (kJ/mol)	B at equilibrium (%)
C#Cc1nccc(C(=C)O)n1	C#Cc1nccc(C(C)=O)n1	-30.2	-33.5	>99
S=C1C=CNCC1=S	Sc1ccncc1S	-116.8	-116.9	>99
S=C1C=CN=CC1S	Sc1ccncc1S	-113.2	-112.6	>99
S=c1cc[nH]cc1S	Sc1ccncc1S	-10.3	-13.5	>99
S=C1C=NC=CC1S	Sc1ccncc1S	-125.8	-125.3	>99
CC(O)=NC(=Nc1nncn1C(F)(F)F)C1CCNC1	CC(=O)NC(=Nc1nncn1C(F)(F)F)C1CCNC1	-48.5	-49.7	>99
CC(=O)N=C(N=c1[nH]ncn1C(F)(F)F)C1CCNC1	CC(=O)NC(=Nc1nncn1C(F)(F)F)C1CCNC1	-44.1	-44.0	>99
C=C(O)NC(=Nc1nncn1C(F)(F)F)C1CCNC1	CC(=O)NC(=Nc1nncn1C(F)(F)F)C1CCNC1	-93.7	-97.2	>99
C=C(O)N=C(Nc1nncn1C(F)(F)F)C1CCNC1	CC(=O)NC(=Nc1nncn1C(F)(F)F)C1CCNC1	-117.5	-121.5	>99
CSCOC(O)C(=N)C(C)=O	CSCOC(=O)C(N)C(C)=O	-75.5	-76.2	>99
C=C(O)C(=N)C(O)OCSC	CSCOC(=O)C(N)C(C)=O	-102.1	-108.3	>99
C=C(O)C(N)C(=O)OCSC	CSCOC(=O)C(N)C(C)=O	-42.0	-45.7	>99
C=C(O)C(N)=C(O)OCSC	CSCOC(=O)C(N)C(C)=O	-124.9	-130.3	>99
CS(=O)(=O)C1=CC(=O)C=CC1C(=O)Nc1nnno1	CS(=O)(=O)c1cc(O)ccc1C(=O)Nc1nnno1	-80.1	-78.4	>99
CS(=O)(=O)C1=CC(=O)C=CC1=C(O)N=c1[nH]nno1	CS(=O)(=O)c1cc(O)ccc1C(=O)Nc1nnno1	-108.9	-111.3	>99
CS(=O)(=O)C1=CC(=O)C=CC1C(=O)N=c1nn[nH]o1	CS(=O)(=O)c1cc(O)ccc1C(=O)Nc1nnno1	-209.6	-207.5	>99
CS(=O)(=O)C1=CC(=O)C=CC1=C(O)N=c1nn[nH]o1	CS(=O)(=O)c1cc(O)ccc1C(=O)Nc1nnno1	-207.1	-209.2	>99
ON=CCOC(F)(F)F	O=NCCOC(F)(F)F	61.3	60.9	<1
C=C(O)Oc1ccc2c(SC)c[nH]c2c1	CSc1c[nH]c2cc(OC(C)=O)ccc12	-101.0	-103.0	>99
CN=C1CC=C(C(C)(COc2ccon2)CC(N)=O)O1	CNc1ccc(C(C)(COc2ccon2)CC(N)=O)o1	-20.5	-18.8	>99
CNc1ccc(C(C)(COc2ccon2)CC(=N)O)o1	CNc1ccc(C(C)(COc2ccon2)CC(N)=O)o1	-61.3	-64.4	>99
CN=C1CC=C(C(C)(COc2ccon2)CC(=N)O)O1	CNc1ccc(C(C)(COc2ccon2)CC(N)=O)o1	-72.5	-72.9	>99
CNc1ccc(C(C)(C=C(N)O)COc2ccon2)o1	CNc1ccc(C(C)(COc2ccon2)CC(N)=O)o1	-110.5	-109.9	>99